Distorted molecules, calculated positions (Å) and forces (kcal/mol/Å, ±0.2). Atoms in the order of the SMILES, hydrogens last

## C[Si](C)(C)C1=C[C@H]1[C@H]1CO1

Energy above the relaxed shape: 101.5 kcal/mol

atom x y z Fx Fy Fz
C1 -0.304 -0.705 1.960 52.0 -7.3 71.1
Si2 -1.049 0.329 0.571 45.6 -15.2 -12.7
C3 -2.266 -0.624 -0.470 167.7 -226.5 266.3
C4 -1.682 1.815 1.314 -46.6 55.1 85.3
C5 0.356 0.952 -0.615 -56.3 -54.5 38.2
C6 1.421 1.596 -0.862 26.2 -33.9 -48.4
C7 1.073 0.293 -1.788 -74.9 143.6 -55.1
C8 1.661 -0.948 -1.818 77.2 -79.6 127.7
C9 2.515 -1.354 -0.546 -89.0 -64.5 -124.4
O10 1.152 -1.991 -0.877 34.2 38.9 -16.5
H11 -1.131 -1.004 2.802 45.8 7.0 -51.1
H12 0.518 -0.070 2.647 -53.3 -22.3 -41.6
H13 0.453 -1.558 1.672 -49.9 25.1 7.6
H14 -2.647 -0.118 -1.061 -143.0 181.4 -245.1
H15 -1.624 -1.551 -0.738 -29.3 37.1 -9.4
H16 -3.015 -1.029 0.246 6.4 6.4 -10.6
H17 -2.088 2.483 0.613 -13.0 18.8 -36.4
H18 -2.626 1.688 2.000 39.4 -6.1 -22.7
H19 -1.043 2.550 1.915 -6.0 -35.3 -15.3
H20 2.186 2.308 -0.749 10.6 15.1 6.0
H21 0.574 0.575 -2.835 25.5 -11.2 50.9
H22 2.213 -1.231 -2.643 3.4 -25.9 -47.7
H23 3.195 -2.147 -0.631 29.0 -8.8 -1.6
H24 2.496 -0.714 0.198 -1.5 62.6 85.3

## C=C(C)[C@H](CC(=O)O)c1ccccc1

Energy above the relaxed shape: 15.6 kcal/mol

atom x y z Fx Fy Fz
C1 1.783 0.841 -2.215 0.2 0.2 -0.4
C2 1.658 0.091 -1.118 -0.4 -0.5 0.4
C3 2.813 -0.147 -0.190 -0.1 0.5 0.0
C4 0.366 -0.573 -0.698 0.8 -6.3 0.4
C5 -0.730 -0.504 -1.757 0.3 -0.5 0.1
C6 -1.890 -1.399 -1.416 0.2 0.9 -0.8
O7 -1.821 -2.431 -0.802 0.0 -0.9 0.6
O8 -3.049 -0.931 -1.919 -0.3 -0.1 0.1
C9 -0.133 0.005 0.615 4.3 49.3 -23.5
C10 -0.280 1.460 0.658 -59.4 -153.0 197.9
C11 -0.784 1.915 1.948 18.5 9.2 -53.4
C12 -1.086 1.078 3.019 3.8 -2.6 -10.0
C13 -0.912 -0.295 2.886 0.0 0.3 -0.2
C14 -0.440 -0.827 1.689 -0.9 10.9 -0.6
H15 2.732 1.296 -2.463 -0.1 0.0 0.1
H16 0.962 1.022 -2.893 0.0 0.0 0.0
H17 3.033 -1.213 -0.122 0.1 -0.3 0.0
H18 3.706 0.372 -0.532 0.0 -0.2 0.1
H19 2.573 0.195 0.818 0.1 0.0 -0.2
H20 0.581 -1.631 -0.522 0.4 -0.4 -1.2
H21 -1.094 0.513 -1.895 -0.3 0.2 -0.1
H22 -0.346 -0.847 -2.721 -0.1 -0.1 0.0
H23 -3.726 -1.580 -1.684 0.1 0.1 -0.1
H24 -0.060 2.038 -0.068 34.3 90.3 -112.5
H25 -0.915 2.984 2.044 -1.9 1.5 5.2
H26 -1.451 1.493 3.947 0.2 1.1 -1.0
H27 -1.144 -0.953 3.711 -0.2 -0.4 0.5
H28 -0.322 -1.897 1.580 0.5 0.6 -1.5

## C=C/C=C/C=N\SC

Energy above the relaxed shape: 23.3 kcal/mol

atom x y z Fx Fy Fz
C1 -2.128 2.421 2.582 0.0 0.2 0.2
C2 -1.823 1.643 1.536 -0.1 0.0 0.4
C3 -0.522 1.039 1.350 0.2 -0.1 -0.2
C4 -0.200 0.258 0.300 0.4 -0.2 -0.1
C5 1.121 -0.321 0.158 -0.2 0.3 0.8
N6 1.558 -1.077 -0.787 0.9 -1.7 -2.4
S7 0.528 -1.492 -2.058 -3.6 -1.2 -4.0
C8 1.691 -2.498 -2.976 -43.2 -27.0 -69.0
H9 -3.109 2.858 2.693 0.1 -0.1 0.0
H10 -1.395 2.635 3.349 0.0 0.0 -0.1
H11 -2.571 1.440 0.779 -0.1 0.0 -0.2
H12 0.230 1.237 2.108 -0.1 0.1 -0.1
H13 -0.940 0.051 -0.464 -0.1 0.0 -0.1
H14 1.841 -0.097 0.941 0.1 0.1 0.1
H15 1.003 -2.956 -4.125 51.0 34.3 85.7
H16 2.547 -1.902 -3.275 -2.1 -1.2 -6.1
H17 2.009 -3.346 -2.378 -3.1 -3.3 -4.8

## CC(C)CC[C@H](Cl)c1ccc(Cl)cc1

Energy above the relaxed shape: 52.4 kcal/mol

atom x y z Fx Fy Fz
C1 2.720 1.248 0.629 -47.8 -5.5 53.5
C2 2.529 -0.217 0.554 10.3 -39.6 -113.1
C3 2.755 -0.878 1.796 15.2 -6.2 85.9
C4 1.145 -0.706 -0.059 -7.8 158.2 71.8
C5 0.776 -0.038 -1.378 58.4 -75.8 -36.6
C6 -0.515 -0.569 -1.938 14.9 -33.9 50.0
Cl7 -0.769 -0.046 -3.513 -11.8 25.8 -63.1
C8 -1.596 -0.220 -1.028 -119.4 41.5 50.9
C9 -2.524 -1.184 -0.412 48.8 102.3 -14.7
C10 -3.569 -0.734 0.440 53.7 5.6 -43.8
C11 -3.799 0.629 0.633 25.3 -49.9 -12.3
Cl12 -5.067 0.961 1.702 -14.1 21.4 10.9
C13 -2.946 1.567 0.030 -53.5 3.4 28.0
C14 -1.954 1.208 -0.795 50.8 -91.1 -24.6
H15 1.963 1.534 1.423 13.1 14.1 -27.2
H16 3.652 1.518 1.020 35.5 1.6 17.5
H17 2.663 1.747 -0.284 -17.5 20.6 -33.0
H18 3.308 -0.630 -0.176 -15.7 10.2 15.4
H19 3.738 -0.667 2.213 5.0 4.4 -1.8
H20 2.702 -1.930 1.796 -3.3 -32.7 -12.4
H21 2.068 -0.607 2.611 -3.9 8.1 -7.2
H22 0.448 -0.197 0.766 16.7 -30.0 -35.0
H23 1.061 -1.701 0.084 -8.1 -76.6 -7.2
H24 1.598 -0.418 -2.130 -29.2 29.4 25.1
H25 0.727 1.022 -1.336 7.1 19.8 3.3
H26 -0.482 -1.651 -1.999 5.5 -6.1 3.1
H27 -2.164 -2.149 -0.538 -7.3 -47.3 1.6
H28 -4.064 -1.518 0.904 -32.3 -17.8 23.7
H29 -3.233 2.569 0.224 5.7 23.1 -1.1
H30 -1.299 1.891 -1.264 5.7 23.4 -7.7